# Heats of reaction (computed, gas phase, 298.15 K, ±0.6 kcal/mol)

reaction	reaction enthalpy (kcal/mol)	ΔG (kcal/mol)
C1CC1C1COOO1 + ClCl = ClC1(C2CC2)COOO1 + Cl	-31.7	-30.5
C1CC1C1COOO1 + ClCl = ClC1OOOC1C1CC1 + Cl	-29.3	-28.6
C1OC1C1COOO1 + ClCl = ClC1OC1C1COOO1 + Cl	-29.3	-28.7
C1OC1C1COOO1 + ClCl = ClC1OOOC1C1CO1 + Cl	-27.5	-26.9
C=C(C)C1COOO1 + Br = CC(C)(Br)C1COOO1	-19.6	-7.8
C=C(C)C1COOO1 + Cl = CC(CCl)C1COOO1	-13.1	-2.0
C=CCC1COOO1 + C = C=CC + CC1COOO1	2.0	0.4
C=CCC1COOO1 + Br = CC(Br)CC1COOO1	-19.6	-8.5
CC(=O)CC1COOO1 + CO = COC(C)(O)CC1COOO1	-8.1	6.2
CC(=O)CC1COOO1 + ClCl = CC(=O)CC1(Cl)COOO1 + Cl	-28.8	-28.0
CC(=O)NC1COOO1 + ClCl = CC(=O)NC1(Cl)COOO1 + Cl	-27.7	-26.3
CC(=O)NC1COOO1 + C = CC + O=CNC1COOO1	10.2	9.9